Computed isomers (isolated molecules, 298.15 K)

C16H17N3O5 (±0.04 eV):

| isomer | ΔH relative to the lowest isomer listed (eV) |
| --- | --- |
| CCOc1c(NO)cccc1C(=O)c1cc(NN)cc(C(=O)O)c1 | 0.953 |
| COC(=O)[C@@H](Cc1cc(N)ccc1OCc1cc(O)c[nH]1)OC#N | 0.307 |
| COC(=O)c1ccc(C(=O)CCOc2nccc(NO)n2)c(C)c1 | 0.000 |

C11H19N3 (±0.01 eV):

| isomer | ΔH relative to the lowest isomer listed (eV) |
| --- | --- |
| CC(C)(C)[N@@]1[C@H]2CCN[C@@H](C#N)C[C@@H]21 | 0.815 |
| CC(C)(C)[N@@]1[C@@H]2CCN[C@H](C#N)C[C@@H]21 | 0.097 |
| CC(C)(C)[N@@]1[C@@H]2CCN[C@H](C#N)C[C@H]21 | 0.804 |
| CC(C)(C)[N@@]1[C@@H]2CCN[C@@H](C#N)C[C@@H]21 | 0.000 |

C10H11NO2 (±0.02 eV):

| isomer | ΔH relative to the lowest isomer listed (eV) |
| --- | --- |
| C#Cc1cc(NC(C)=O)c(CC)o1 | 2.572 |
| C#Cc1cc(C(C)C)oc1C(N)=O | 2.240 |
| CC(=O)Nc1cc(C)cc(C=O)c1 | 0.272 |
| CC(=O)Nc1ccc(C(C)=O)cc1 | 0.117 |
| CC(=O)Cc1cccc(C(N)=O)c1 | 0.064 |
| CC(=O)Nc1cccc([C@@H]2CO2)c1 | 1.443 |
| CC(=O)c1cc(C=O)cc(CN)c1 | 0.919 |
| CC(=O)Nc1ccccc1C(C)=O | 0.000 |
| CC(C)c1cc(-c2ccco2)no1 | 2.585 |
| CC(=O)Nc1cccc(C(C)=O)c1 | 0.129 |
| O=[N+]([O-])c1cccc(C2CCC2)c1 | 4.092 |
| CC(=O)Nc1ccc([C@@H]2CO2)cc1 | 1.458 |

C12H16N2 (±0.01 eV):

| isomer | ΔH relative to the lowest isomer listed (eV) |
| --- | --- |
| CC(C)(C)/C=C/C=N\c1ccncc1 | 0.076 |
| CC(C)(C)/C=C\C=N/c1ccncc1 | 0.315 |
| CC(C)(C)/C=C/C=N/c1ccncc1 | 0.000 |
| CC(C)(C)/C=C\C=N\c1ccncc1 | 0.218 |

C14H18ClN5O2S (±0.014 eV):

| isomer | ΔH relative to the lowest isomer listed (eV) |
| --- | --- |
| CC(=O)c1c(C)nc(/N=C(/S)[C@@H]2N[C@H]3CCOC[C@@H]3N2)nc1Cl | 0.154 |
| CC(=O)c1c(C)nc(/N=C(/S)[C@@H]2N[C@H]3CCOC[C@H]3N2)nc1Cl | 0.000 |
| CC(=O)c1c(C)nc(/N=C(/S)[C@@H]2N[C@@H]3CCOC[C@H]3N2)nc1Cl | 0.157 |
| CC(=O)c1c(C)nc(/N=C(\S)[C@@H]2N[C@@H]3CCOC[C@H]3N2)nc1Cl | 0.086 |

C6H9NO (±0.008 eV):

| isomer | ΔH relative to the lowest isomer listed (eV) |
| --- | --- |
| C#CC[C@@H]1C[N@]1OC | 0.064 |
| C#CC[C@@H]1C[N@@]1OC | 0.000 |

C11H20FNS2 (±0.011 eV):

| isomer | ΔH relative to the lowest isomer listed (eV) |
| --- | --- |
| CN(C)[C@@H]1CCCCC[C@@H]2S[C@@H](F)S[C@H]21 | 0.000 |
| CN(C)[C@@H]1CCCCC[C@@H]2S[C@H](F)S[C@@H]21 | 0.144 |
| CN(C)[C@@H]1CCCCC[C@H]2S[C@@H](F)S[C@@H]12 | 0.052 |
| CN(C)[C@@H]1CCCCC[C@@H]2S[C@@H](F)S[C@@H]21 | 0.145 |

C8H18O (±0.018 eV):

| isomer | ΔH relative to the lowest isomer listed (eV) |
| --- | --- |
| C[C@@H](CO)CC(C)(C)C | 0.174 |
| COCC[C@@H](C)C(C)C | 0.656 |
| CCCOCC(C)(C)C | 0.372 |
| CO[C@@H](C)CC(C)(C)C | 0.486 |
| CCC[C@@H](O)CC(C)C | 0.096 |
| CC[C@@H](O)CC(C)(C)C | 0.050 |
| CC(C)(C)C(C)(C)CO | 0.227 |
| CC(C)[C@@H](C)CCCO | 0.286 |
| COC[C@@H](C)C(C)(C)C | 0.601 |
| CO[C@@H](C)CCC(C)C | 0.522 |
| CC(C)(C)CC(C)(C)O | 0.000 |
| COCC(C)(C)C(C)C | 0.573 |